## Calculated conformers (isolated molecules, atoms numbered as in the SMILES, hydrogens last, machine-learned potential, ±0.004 eV)

### C=C(/C=C/[C@H]1CO1)N(C)C

conformer,shape,energy above the lowest (eV)
1,C1-C2-C3-C4 158°; C3-C4-C5-C6 153°; C1-C2-N8-C9 121°,0.000
2,C1-C2-C3-C4 40°; C3-C4-C5-C6 152°; C1-C2-N8-C9 -134°,0.015
3,C1-C2-C3-C4 -41°; C3-C4-C5-C6 -67°; C1-C2-N8-C9 1°,0.039
4,C1-C2-C3-C4 40°; C3-C4-C5-C6 -72°; C1-C2-N8-C9 -136°,0.052
5,C1-C2-C3-C4 -42°; C3-C4-C5-C6 37°; C1-C2-N8-C9 0°,0.116

### C=C(/C=C\[C@H]1CO1)N(C)C

conformer,shape,energy above the lowest (eV)
1,C1-C2-C3-C4 -47°; C3-C4-C5-C6 143°; C1-C2-N8-C9 136°,0.000
2,C1-C2-C3-C4 -150°; C3-C4-C5-C6 160°; C1-C2-N8-C9 -127°,0.022
3,C1-C2-C3-C4 50°; C3-C4-C5-C6 163°; C1-C2-N8-C9 -2°,0.038
4,C1-C2-C3-C4 -58°; C3-C4-C5-C6 143°; C1-C2-N8-C9 -152°,0.084

### C=C(/C=C\[C@H]1CO1)[Si](C)(C)C

conformer,shape,energy above the lowest (eV)
1,C1-C2-C3-C4 -51°; C3-C4-C5-C6 143°; C1-C2-Si8-C9 -125°,0.000
2,C1-C2-C3-C4 -49°; C3-C4-C5-C6 143°; C1-C2-Si8-C9 -2°,0.000
3,C1-C2-C3-C4 58°; C3-C4-C5-C6 160°; C1-C2-Si8-C9 4°,0.023